**Reaction energies, computed (isolated molecules, 298.15 K, machine-learned potential, ±0.03 eV)**

reaction: type, reaction enthalpy (eV), ΔG (eV), log10 K
O=[N+]([O-])c1cc2nnsc2cn1 + O -> c1cc2nnsc2cn1 + O[N+](=O)[O-]: reverse of the nitration of the aromatic ring with nitric acid, 1.148, 1.092, -18.5
Clc1cncc2snnc12 + Cl -> c1cc2nnsc2cn1 + ClCl: reverse of the chlorination of the aromatic ring, 1.127, 1.108, -18.7
Clc1cc2nnsc2cn1 + Cl -> c1cc2nnsc2cn1 + ClCl: reverse of the chlorination of the aromatic ring, 1.253, 1.233, -20.8
O=[N+]([O-])c1nccc2nnsc12 + O -> c1cc2nnsc2cn1 + O[N+](=O)[O-]: reverse of the nitration of the aromatic ring with nitric acid, 1.223, 1.160, -19.6
CSC(C)(CCl)CC#N + Cl -> CSC(C)(C)CC#N + ClCl: reverse of the chlorination of a saturated carbon, 1.183, 1.149, -19.4
C#N + CCC(C)(C)SC -> CSC(C)(C)CC#N + C: reverse of the exchange of groups with methane, -0.455, -0.437, 7.4
CSC(C)(C)CC(N)=O -> CSC(C)(C)CC#N + O: reverse of the addition of water to the C≡N bond, 0.743, 0.232, -3.9
CC + CSC(C)CC#N -> CSC(C)(C)CC#N + C: reverse of the exchange of groups with methane, -0.226, -0.158, 2.7
CC(C)(CC#N)SCCl + Cl -> CSC(C)(C)CC#N + ClCl: reverse of the chlorination of a saturated carbon, 1.172, 1.129, -19.1
CS(=O)C(C)(C)CC#N + O -> CSC(C)(C)CC#N + OO: reverse of the oxidation of the sulfur atom with hydrogen peroxide, 2.267, 2.202, -37.2
CC(O)c1nc(Br)cs1 -> C=Cc1nc(Br)cs1 + O: reverse of the addition of water to the C=C bond, 0.416, -0.075, 1.3
CCc1nc(Br)cs1 -> C=Cc1nc(Br)cs1 + [H][H]: reverse of the hydrogenation of the C=C bond, 1.243, 0.873, -14.8
C=Cc1nc(Br)c([N+](=O)[O-])s1 + O -> C=Cc1nc(Br)cs1 + O[N+](=O)[O-]: reverse of the nitration of the aromatic ring with nitric acid, 0.901, 0.842, -14.2
BrCC(Br)c1nc(Br)cs1 -> C=Cc1nc(Br)cs1 + BrBr: reverse of the addition of bromine to the C=C bond, 1.068, 0.559, -9.4
C=Cc1nc(Cl)cs1 + Br -> C=Cc1nc(Br)cs1 + Cl: reverse of the exchange of bromine for chlorine, -0.042, -0.042, 0.7
C=C + Cc1nc(Br)cs1 -> C=Cc1nc(Br)cs1 + C: reverse of the exchange of groups with methane, -0.287, -0.225, 3.8
OCCc1nc(Br)cs1 -> C=Cc1nc(Br)cs1 + O: reverse of the addition of water to the C=C bond, 0.394, -0.111, 1.9
Brc1csc(C2CC=CCC2)n1 -> C=Cc1nc(Br)cs1 + C=CC=C: reverse of the Diels-Alder reaction with 1,3-butadiene, 1.669, 1.027, -17.4